Geometry and vibrations, calculated (isolated molecules, Å, at the energy minimum):

COC=C=CCCO, C6H10O2:

18
C6H10O2
C -1.92 0.25 -1.80
O -1.73 1.54 -1.23
C -0.51 1.73 -0.66
C 0.45 0.83 -0.55
C 1.40 -0.06 -0.42
C 1.59 -0.97 0.76
C 0.70 -0.68 1.94
O -0.68 -0.91 1.67
H -1.19 0.07 -2.59
H -1.82 -0.53 -1.04
H -2.93 0.24 -2.20
H -0.39 2.74 -0.30
H 2.13 -0.16 -1.23
H 2.64 -0.91 1.08
H 1.43 -2.00 0.43
H 0.96 -1.33 2.77
H 0.85 0.36 2.27
H -0.98 -0.19 1.11

Vibrational wavenumbers, cm⁻¹: 70, 71, 106, 154, 196, 219, 273, 342, 379, 397, 433, 588, 692, 775, 835, 900, 919, 930, 983, 1064, 1092, 1124, 1186, 1201, 1207, 1243, 1258, 1341, 1383, 1402, 1426, 1449, 1469, 1492, 1499, 1508, 1513, 2012, 3022, 3025, 3026, 3068, 3093, 3105, 3121, 3164, 3201, 3820
Zero-point energy: 399.4 kJ/mol
Entropy at 298.15 K (vibrations below 60 cm^-1 counted as 60): 397.8 J/(mol K)
Rotational constants (GHz): 3.330, 1.230, 1.075

C1CCC(OCC2C[C@@H]3CCCC[C@H]3C2)CC1, C16H28O:

45
C16H28O
C -0.06 2.60 -4.25
C 0.97 2.87 -3.16
C 0.84 1.86 -2.02
C -0.56 1.86 -1.44
O -0.58 0.88 -0.42
C -1.69 0.98 0.46
C -1.53 -0.05 1.56
C -0.27 0.19 2.42
C 0.32 -1.20 2.64
C 1.78 -1.31 3.04
C 2.19 -2.79 3.07
C 1.89 -3.49 1.75
C 0.42 -3.34 1.33
C 0.06 -1.87 1.29
C -1.39 -1.49 1.01
C -1.59 1.59 -2.53
C -1.47 2.60 -3.67
H 0.02 3.35 -5.04
H 0.14 1.63 -4.70
H 0.82 3.88 -2.76
H 1.98 2.84 -3.57
H 1.06 0.86 -2.39
H 1.55 2.08 -1.22
H -0.77 2.84 -1.00
H -2.63 0.80 -0.08
H -1.73 1.99 0.88
H -2.43 0.03 2.18
H 0.45 0.80 1.86
H -0.50 0.71 3.35
H -0.29 -1.72 3.39
H 2.39 -0.77 2.30
H 1.96 -0.85 4.01
H 1.63 -3.29 3.87
H 3.25 -2.88 3.31
H 2.15 -4.55 1.82
H 2.52 -3.06 0.96
H -0.22 -3.85 2.06
H 0.25 -3.82 0.36
H 0.69 -1.37 0.55
H -1.64 -1.55 -0.05
H -2.06 -2.17 1.55
H -2.60 1.61 -2.12
H -1.42 0.58 -2.91
H -2.20 2.38 -4.44
H -1.71 3.60 -3.28

Vibrational wavenumbers, cm⁻¹: 4, 22, 42, 91, 110, 150, 175, 204, 221, 230, 257, 322, 328, 335, 360, 391, 395, 435, 456, 468, 471, 490, 520, 577, 606, 666, 784, 798, 810, 825, 844, 857, 862, 874, 903, 910, 926, 932, 940, 943, 957, 973, 991, 1029, 1049, 1055, 1066, 1069, 1077, 1083, 1094, 1110, 1121, 1127, 1136, 1139, 1159, 1166, 1183, 1198, 1216, 1221, 1234, 1263, 1269, 1278, 1288, 1290, 1292, 1297, 1309, 1326, 1333, 1340, 1344, 1346, 1349, 1372, 1373, 1375, 1381, 1385, 1386, 1387, 1397, 1402, 1407, 1409, 1433, 1487, 1487, 1489, 1491, 1492, 1494, 1494, 1499, 1500, 1505, 1512, 1520, 2951, 2967, 2971, 2999, 3010, 3014, 3016, 3017, 3018, 3019, 3020, 3025, 3029, 3030, 3032, 3039, 3051, 3062, 3064, 3071, 3076, 3076, 3077, 3081, 3086, 3090, 3090, 3094
Zero-point energy: 1100.9 kJ/mol
Entropy at 298.15 K (vibrations below 60 cm^-1 counted as 60): 525.8 J/(mol K)
Rotational constants (GHz): 0.933, 0.205, 0.194

Oc1ccc(C(F)(F)F)c(/C=C/c2cnncn2)c1, C12H8F3N3O:

27
C12H8F3N3O
O -0.31 1.11 4.19
C 0.45 0.62 3.18
C 1.74 0.14 3.38
C 2.46 -0.33 2.29
C 1.91 -0.33 1.02
C 2.73 -0.85 -0.13
F 2.10 -1.85 -0.78
F 3.91 -1.33 0.27
F 2.98 0.10 -1.04
C 0.60 0.14 0.81
C -0.02 0.13 -0.52
C -1.34 0.04 -0.72
C -1.93 0.04 -2.06
C -3.32 -0.11 -2.23
N -3.89 -0.13 -3.42
N -3.11 0.00 -4.50
C -1.80 0.15 -4.30
N -1.16 0.17 -3.13
C -0.11 0.62 1.91
H 0.18 1.06 5.02
H 2.18 0.15 4.37
H 3.47 -0.70 2.44
H 0.62 0.18 -1.39
H -2.03 -0.06 0.11
H -3.98 -0.22 -1.38
H -1.21 0.25 -5.19
H -1.10 1.03 1.79

Vibrational wavenumbers, cm⁻¹: 27, 44, 50, 65, 90, 103, 163, 171, 215, 237, 252, 291, 316, 362, 364, 379, 419, 423, 466, 508, 536, 565, 587, 606, 618, 624, 658, 708, 753, 761, 794, 806, 830, 872, 894, 920, 934, 969, 989, 998, 1009, 1012, 1059, 1064, 1133, 1139, 1171, 1189, 1194, 1224, 1236, 1266, 1278, 1327, 1339, 1345, 1346, 1355, 1370, 1479, 1494, 1542, 1553, 1593, 1630, 1669, 1690, 3174, 3182, 3187, 3202, 3203, 3208, 3226, 3839
Zero-point energy: 492.2 kJ/mol
Entropy at 298.15 K (vibrations below 60 cm^-1 counted as 60): 533.6 J/(mol K)
Rotational constants (GHz): 0.579, 0.207, 0.159

Oc1ccc(C(F)(F)F)c(/C=C\c2cnncn2)c1, C12H8F3N3O:

27
C12H8F3N3O
O -2.12 -0.80 -2.72
C -0.91 -0.81 -2.11
C 0.22 -0.70 -2.93
C 1.48 -0.72 -2.35
C 1.63 -0.84 -0.97
C 3.00 -0.84 -0.37
F 3.95 -0.67 -1.28
F 3.15 0.12 0.55
F 3.27 -2.00 0.26
C 0.50 -0.92 -0.14
C 0.60 -1.05 1.33
C -0.06 -0.30 2.22
C -0.90 0.88 1.93
C -0.60 1.81 0.92
N -1.36 2.86 0.68
N -2.44 3.05 1.44
C -2.67 2.17 2.41
N -1.95 1.09 2.71
C -0.77 -0.92 -0.74
H -2.81 -0.83 -2.06
H 0.09 -0.62 -3.99
H 2.35 -0.64 -2.97
H 1.24 -1.84 1.70
H 0.01 -0.55 3.27
H 0.28 1.71 0.30
H -3.54 2.37 3.02
H -1.64 -1.01 -0.11

Vibrational wavenumbers, cm⁻¹: 22, 33, 43, 56, 90, 112, 148, 185, 229, 240, 261, 314, 359, 365, 368, 390, 419, 447, 477, 512, 528, 550, 590, 604, 613, 632, 671, 722, 743, 756, 784, 802, 817, 852, 870, 893, 940, 980, 982, 988, 998, 1006, 1064, 1066, 1130, 1148, 1166, 1177, 1194, 1213, 1228, 1244, 1281, 1324, 1332, 1338, 1348, 1357, 1429, 1473, 1482, 1542, 1556, 1593, 1642, 1659, 1685, 3170, 3175, 3192, 3201, 3205, 3212, 3227, 3837
Zero-point energy: 492.1 kJ/mol
Entropy at 298.15 K (vibrations below 60 cm^-1 counted as 60): 528.8 J/(mol K)
Rotational constants (GHz): 0.560, 0.272, 0.216

O=C(OCO)O[C@@H]1C[C@H](Oc2ccccc2)O[C@@H](F)S1, C12H13FO6S:

33
C12H13FO6S
O -1.03 -3.58 2.58
C -1.61 -3.05 1.66
O -2.68 -3.53 1.04
C -3.11 -4.81 1.56
O -3.58 -4.71 2.85
O -1.29 -1.88 1.10
C -0.10 -1.27 1.62
C -0.21 0.23 1.40
C 0.53 0.70 0.17
O -0.04 1.90 -0.23
C 0.67 2.71 -1.09
C 1.81 2.32 -1.78
C 2.45 3.24 -2.60
C 1.96 4.53 -2.75
C 0.81 4.90 -2.06
C 0.16 4.00 -1.23
O 0.35 -0.25 -0.89
C 1.16 -1.34 -0.81
F 2.43 -1.05 -1.26
S 1.38 -2.00 0.89
H -3.93 -5.09 0.91
H -2.27 -5.49 1.47
H -2.82 -4.60 3.42
H -0.02 -1.51 2.68
H 0.19 0.76 2.27
H -1.26 0.49 1.28
H 1.60 0.82 0.35
H 2.20 1.31 -1.70
H 3.34 2.93 -3.14
H 2.46 5.23 -3.40
H 0.41 5.90 -2.17
H -0.73 4.27 -0.68
H 0.75 -2.10 -1.47

Vibrational wavenumbers, cm⁻¹: 19, 30, 40, 52, 69, 76, 100, 115, 131, 175, 198, 222, 246, 275, 309, 327, 345, 400, 419, 423, 464, 479, 515, 522, 540, 605, 616, 622, 637, 688, 703, 742, 765, 772, 787, 813, 838, 847, 866, 912, 930, 950, 982, 994, 1000, 1018, 1034, 1047, 1073, 1080, 1105, 1110, 1143, 1144, 1155, 1170, 1178, 1200, 1260, 1269, 1290, 1310, 1314, 1326, 1328, 1352, 1363, 1376, 1398, 1414, 1423, 1433, 1467, 1475, 1493, 1524, 1534, 1642, 1652, 1782, 3053, 3075, 3079, 3121, 3137, 3143, 3186, 3186, 3194, 3206, 3213, 3235, 3803
Zero-point energy: 658.4 kJ/mol
Entropy at 298.15 K (vibrations below 60 cm^-1 counted as 60): 579.6 J/(mol K)
Rotational constants (GHz): 0.822, 0.131, 0.121

CCC[C@@H](C(=O)O)N(C)C, C7H15NO2:

25
C7H15NO2
C 3.19 -0.83 -0.38
C 1.72 -1.20 -0.48
C 0.82 -0.11 0.08
C -0.66 -0.45 -0.01
C -1.11 -1.41 1.10
O -0.37 -2.15 1.69
O -2.42 -1.37 1.34
N -1.60 0.68 -0.03
C -1.64 1.35 -1.32
C -1.33 1.64 1.04
H 3.41 0.09 -0.93
H 3.83 -1.61 -0.78
H 3.48 -0.67 0.66
H 1.53 -2.13 0.06
H 1.46 -1.38 -1.53
H 1.00 0.82 -0.47
H 1.09 0.08 1.12
H -0.84 -1.00 -0.94
H -2.75 -0.62 0.80
H -2.40 2.13 -1.29
H -1.91 0.63 -2.10
H -0.68 1.82 -1.59
H -0.39 2.19 0.89
H -2.15 2.36 1.07
H -1.29 1.13 2.00

Vibrational wavenumbers, cm⁻¹: 67, 72, 97, 129, 151, 199, 244, 247, 268, 280, 299, 334, 386, 436, 518, 548, 595, 719, 751, 830, 845, 887, 923, 936, 1042, 1072, 1074, 1087, 1122, 1140, 1154, 1190, 1213, 1221, 1263, 1306, 1315, 1334, 1358, 1381, 1407, 1418, 1426, 1448, 1478, 1483, 1493, 1503, 1508, 1509, 1513, 1516, 1527, 1840, 2982, 2998, 3022, 3024, 3028, 3034, 3079, 3084, 3087, 3094, 3115, 3117, 3126, 3130, 3520
Zero-point energy: 583.4 kJ/mol
Entropy at 298.15 K (vibrations below 60 cm^-1 counted as 60): 441.6 J/(mol K)
Rotational constants (GHz): 1.555, 0.972, 0.696